Reaction enthalpies from bond strengths (calculated, isolated molecules, 298.15 K, bond dissociation enthalpies in kJ/mol, ±2 kJ/mol):

CC(=O)Oc1nnsn1 + hydrogen sulfide, S → methanethiol, CS + O=COc1nnsn1
Broken: C-C in CC(=O)Oc1nnsn1 400, S-H in hydrogen sulfide, S 380
Formed: C-S in methanethiol, CS 311, C-H in O=COc1nnsn1 411
ΔH = 780 - 722 = 58 kJ/mol